Effects of one substituent (calculated, gas phase, 298.15 K, from a machine-learned potential, ±2 kJ/mol):

Bond dissociation enthalpy

{"substituent": "amino", "molecule": "NCCCCN", "product": "N[CH]CCCN + [H]", "bond_dissociation_enthalpy_kj_per_mol": 380.9}
{"substituent": "methylsulfonyl", "molecule": "CS(=O)(=O)CCCCN", "product": "CS(=O)(=O)[CH]CCCN + [H]", "bond_dissociation_enthalpy_kj_per_mol": 412.4}
{"substituent": "nitroamino", "molecule": "NCCCCN[N+](=O)[O-]", "product": "NCCC[CH]N[N+](=O)[O-] + [H]", "bond_dissociation_enthalpy_kj_per_mol": 410.9}
{"substituent": "isopropyl", "molecule": "CC(C)CCCCN", "product": "CC(C)[CH]CCCN + [H]", "bond_dissociation_enthalpy_kj_per_mol": 414.4}
{"substituent": "nitro", "molecule": "NCCCC[N+](=O)[O-]", "product": "NCCC[CH][N+](=O)[O-] + [H]", "bond_dissociation_enthalpy_kj_per_mol": 402.0}

Deprotonation enthalpy

{"substituent": "peroxycarboxy", "molecule": "CC(CCCl)C(=O)OO", "product": "C[C-](CCCl)C(=O)OO", "deprotonation_enthalpy_kj_per_mol": 1474.8}
{"substituent": "methoxycarbonyl", "molecule": "COC(=O)C(C)CCCl", "product": "COC(=O)[C-](C)CCCl", "deprotonation_enthalpy_kj_per_mol": 1524.8}
{"substituent": "cyano", "molecule": "CC(C#N)CCCl", "product": "C[C-](C#N)CCCl", "deprotonation_enthalpy_kj_per_mol": 1541.4}
{"substituent": "nitro", "molecule": "CC(CCCl)[N+](=O)[O-]", "product": "C[C-](CCCl)[N+](=O)[O-]", "deprotonation_enthalpy_kj_per_mol": 1459.9}
{"substituent": "carboxy", "molecule": "CC(CCCl)C(=O)O", "product": "C[C-](CCCl)C(=O)O", "deprotonation_enthalpy_kj_per_mol": 1511.7}

Proton affinity

{"substituent": "hydroxy", "molecule": "COC(=O)c1coc(O)n1", "product": "COC(=O)c1coc(O)[nH+]1", "proton_affinity_kj_per_mol": 890.7}
{"substituent": "acetyl", "molecule": "COC(=O)c1coc(C(C)=O)n1", "product": "COC(=O)c1coc(C(C)=O)[nH+]1", "proton_affinity_kj_per_mol": 881.7}
{"substituent": "benzyl", "molecule": "COC(=O)c1coc(Cc2ccccc2)n1", "product": "COC(=O)c1coc(Cc2ccccc2)[nH+]1", "proton_affinity_kj_per_mol": 932.2}
{"substituent": "dimethylamino", "molecule": "COC(=O)c1coc(N(C)C)n1", "product": "COC(=O)c1coc(N(C)C)[nH+]1", "proton_affinity_kj_per_mol": 956.7}
{"substituent": "carboxy", "molecule": "COC(=O)c1coc(C(=O)O)n1", "product": "COC(=O)c1coc(C(=O)O)[nH+]1", "proton_affinity_kj_per_mol": 869.7}